Bond lengths and angles of CS(=O)(=O)C/C(O)=C/c1ccc(N)cc1, computed (isolated molecules, atoms numbered as in the SMILES, hydrogens last)

bond,length (Å)
C1-S2,1.763
S2=O3,1.430
S2=O4,1.444
S2-C5,1.783
C5-C6,1.498
C6-O7,1.360
C6=C8,1.344
C8-C9,1.460
C9:C10,1.403
C10:C11,1.386
C11:C12,1.396
C12-N13,1.396
C12:C14,1.396
C14:C15,1.385
C15:C9,1.401

angle,value (degrees)
C1-S2-O3,108.9
C1-S2-O4,107.9
C1-S2-C5,104.5
O3-S2-O4,119.5
O3-S2-C5,108.9
O4-S2-C5,106.1
S2-C5-C6,112.9
C5-C6-O7,116.2
C5-C6-C8,121.1
O7-C6-C8,122.6
C6-C8-C9,129.4
C8-C9-C10,124.7
C8-C9-C15,118.0
C10-C9-C15,117.3